**Computed deprotonation enthalpies (isolated molecules, 298.15 K, ±0.4 kcal/mol)**

**C=C(C)CCC=O**

ion formed: atom, deprotonation enthalpy (kcal/mol)
C=C(C)C[CH-]C=O: C, 360.1

**C=C(C)CCCN**

C=C(C)CCC[NH-]: N, 394.2

**C=C(C)CCN**

C=C(C)CC[NH-]: N, 393.8

**C=CCCC#N**

C=CC[CH-]C#N: C, 372.0

**C=CCCC=O**

C=CC[CH-]C=O: C, 361.5